A distorted molecule: calculated positions (Å) and forces (eV/Å, ±0.009); atoms in the order of the SMILES, hydrogens last

N#Cc1ccc(C[C@H](Cl)C#N)cc1

Energy above the relaxed shape: 1.052 eV

atom x y z Fx Fy Fz
N1 -0.535 1.637 -4.734 0.962 -1.077 3.883
C2 -0.312 1.333 -3.594 -1.672 1.607 -5.741
C3 -0.191 1.001 -2.252 1.526 -0.181 0.736
C4 0.998 0.394 -1.847 -1.508 -0.006 3.096
C5 1.120 0.107 -0.482 2.169 -1.718 0.046
C6 0.151 0.355 0.481 -0.491 1.064 -0.843
C7 0.324 0.002 1.874 -0.213 -1.525 2.382
C8 -0.355 -1.389 2.187 2.987 -0.199 -0.194
Cl9 -0.284 -1.781 3.906 0.027 0.133 0.560
C10 0.407 -2.431 1.480 2.594 -3.377 -2.228
N11 1.077 -3.258 0.915 -2.660 3.302 2.184
C12 -1.003 0.990 0.097 -1.172 1.354 -3.111
C13 -1.120 1.357 -1.327 -3.340 0.139 2.764
H14 1.725 0.125 -2.520 1.561 -0.508 -1.397
H15 2.004 -0.489 -0.073 -0.994 1.049 -0.988
H16 -0.200 0.640 2.560 -0.361 0.812 0.004
H17 1.360 0.012 2.262 -0.385 -0.413 -0.536
H18 -1.353 -1.503 1.922 -1.744 0.459 -0.666
H19 -1.860 1.269 0.747 0.972 -0.346 -0.342
H20 -2.115 1.822 -1.649 1.742 -0.571 0.391